# Isomers (computed, gas phase, 298.15 K)

## C4H4ClN3O (±0.19 kcal/mol)

isomer             enthalpy above the lowest of these (kcal/mol)
O/N=C/n1cc(Cl)cn1  0.2
O/N=C\n1cc(Cl)cn1  0.0

## C5H11NO2Si (±0.19 kcal/mol)

isomer                  enthalpy above the lowest of these (kcal/mol)
CC(=O)C/C(C[SiH3])=N\O  0.7
CC(=O)C/C(C[SiH3])=N/O  0.0

## C9H10BFO3 (±0.2 kcal/mol)

isomer                          enthalpy above the lowest of these (kcal/mol)
OB(O)[C@@H](O)/C=C\c1ccc(F)cc1  1.2
OB(O)[C@@H](O)/C=C/c1ccc(F)cc1  0.0

## C8H17BN6O3 (±0.3 kcal/mol)

isomer                                      enthalpy above the lowest of these (kcal/mol)
C[C@@](CCN)([C@H](B(O)O)C(N)=O)n1cc(N)nn1   5.4
C[C@@](CCN)([C@@H](B(O)O)C(N)=O)n1cc(N)nn1  0.0

## C11H8N2 (±0.6 kcal/mol)

isomer                    enthalpy above the lowest of these (kcal/mol)
C#CCC(=N)c1ccc(C#N)cc1    56.1
C#Cc1ccc(-c2ccncc2)[nH]1  48.0
C#Cc1ccc2ccc(N)nc2c1      29.7
N#CC/C=C/c1cccc(C#N)c1    26.3
C=Cc1ccc2c(C#N)c[nH]c2c1  16.3
N#Cc1ccc2cccc(N)c2c1      0.0

## C10H14N6O2S2 (±0.9 kcal/mol)

isomer                                        enthalpy above the lowest of these (kcal/mol)
O=S(=O)(N[C@@H]1C[C@H]1CCCc1nn[nH]n1)c1cnsc1  31.6
CSc1cccc(NN)c1S(=O)(=O)Nc1c[nH]c(N)n1         0.0

## C14H22N2O3 (±0.3 kcal/mol)

isomer                                            enthalpy above the lowest of these (kcal/mol)
CC(=O)C[C@@H](C)c1[nH]ccc1N(C)[C@H]1OCC[C@@H]1O   1.7
CC(=O)C[C@@H](C)c1[nH]ccc1N(C)[C@@H]1OCC[C@H]1O   1.4
CC(=O)C[C@@H](C)c1[nH]ccc1N(C)[C@H]1OCC[C@H]1O    0.9
CC(=O)C[C@@H](C)c1[nH]ccc1N(C)[C@@H]1OCC[C@@H]1O  0.0

## C5H8FO2P (±0.4 kcal/mol)

isomer             enthalpy above the lowest of these (kcal/mol)
CP(C)C(=O)C(=O)CF  20.4
CP(C)C(=O)CC(=O)F  0.0